A relaxed molecule, computed positions (Å). Atoms in the order of the SMILES, hydrogens last

atom x y z
C1 2.624 1.309 -2.250
C2 1.547 1.853 -1.687
C3 0.412 1.071 -1.106
C4 0.280 1.294 0.397
C5 -0.926 0.585 1.015
N6 -0.949 0.891 2.445
C7 -0.867 -0.900 0.829
C8 -1.573 -1.665 -0.057
C9 -1.213 -3.040 -0.016
C10 -0.237 -3.288 0.906
S11 0.239 -1.863 1.730
H12 2.726 0.234 -2.333
H13 3.427 1.916 -2.640
H14 1.479 2.934 -1.615
H15 0.557 0.009 -1.309
H16 -0.524 1.365 -1.594
H17 0.187 2.364 0.602
H18 1.182 0.948 0.906
H19 -1.826 0.926 0.487
H20 -1.021 1.889 2.590
H21 -1.751 0.459 2.888
H22 -2.321 -1.252 -0.718
H23 -1.661 -3.804 -0.632
H24 0.209 -4.235 1.160

SMILES: C=CCC[C@H](N)c1cccs1